Interaction energies (calculated, gas phase, molecules kept rigid in the shapes that they have in contact, zero with the same shapes far apart, ±0.4 kJ/mol):

**O=C1C[C@@H](S)N1 and c1ccccc1, S···C**

distance (Å),interaction energy (kJ/mol)
3.32,-13.9
3.52,-23.3
3.72,-25.4
3.92,-24.1
4.12,-21.4
4.42,-16.9
4.72,-12.9
5.22,-8.0
5.72,-5.0
6.72,-2.0
7.72,-0.9
9.72,-0.2

**C#CC[N+](=O)[O-] and N#Cc1ccccc1, C···N**

distance (Å),interaction energy (kJ/mol)
2.73,-16.3
2.93,-26.8
3.13,-29.2
3.33,-27.8
3.53,-24.9
3.83,-19.8
4.13,-15.3
4.63,-9.9
5.13,-6.4
6.13,-3.0
7.13,-1.6
9.13,-0.6

**CS[C@@H]1CCO1 and N#Cc1ccccc1, O···C**

distance (Å),interaction energy (kJ/mol)
2.70,-13.9
2.90,-24.4
3.10,-26.8
3.30,-25.4
3.50,-22.5
3.80,-17.7
4.10,-13.5
4.60,-8.3
5.10,-5.2
6.10,-2.2
7.10,-1.1
9.10,-0.3